Conformers of C=CO[C@@H](/C=C\SC)c1cccs1, computed (gas phase, atoms numbered as in the SMILES, hydrogens last, from a machine-learned potential, ±0.4 kJ/mol)

conformer: shape | energy above the lowest (kJ/mol)
- 1: C1-C2-O3-C4 1°; C2-O3-C4-C5 75°; O3-C4-C5-C6 -141°; C5-C6-S7-C8 152°; O3-C4-C9-C10 134° | 0.00
- 2: C1-C2-O3-C4 2°; C2-O3-C4-C5 164°; O3-C4-C5-C6 -146°; C5-C6-S7-C8 151°; O3-C4-C9-C10 148° | 0.20
- 3: C1-C2-O3-C4 0°; C2-O3-C4-C5 76°; O3-C4-C5-C6 -135°; C5-C6-S7-C8 152°; O3-C4-C9-C10 14° | 1.19
- 4: C1-C2-O3-C4 -170°; C2-O3-C4-C5 66°; O3-C4-C5-C6 -137°; C5-C6-S7-C8 154°; O3-C4-C9-C10 143° | 7.14
- 5: C1-C2-O3-C4 -175°; C2-O3-C4-C5 71°; O3-C4-C5-C6 -130°; C5-C6-S7-C8 155°; O3-C4-C9-C10 19° | 8.14